**Enthalpies of isomers, computed (isolated molecules, 298.15 K)**

C18H28N2O (±1.3 kJ/mol)

isomer: enthalpy above the lowest of these (kJ/mol)
- CC(C)(C[C@H](C#N)CO)[C@]1(C)CCCCc2c[nH]cc2C1: 0
- CC(C)(C[C@H](C#N)CO)[C@@]1(C)CCCCc2c[nH]cc2C1: 2

C7H9BrO3 (±0.9 kJ/mol)

- C=CO[C@H](Br)/C=C\OC(C)=O: 0
- C=CO[C@H](Br)/C=C/OC(C)=O: 1

C7H11F3 (±0.8 kJ/mol)

- CC(C)(C)/C=C/C(F)(F)F: 0
- CC(C)(C)/C=C\C(F)(F)F: 27

C13H22BN3O5S2 (±1.4 kJ/mol)

- NC[C@]1(C#CS(N)(=O)=O)CC[C@H]2[C@@H](B(O)O)CSC[C@]2(C(N)=O)C1: 0
- NC[C@]1(C#CS(N)(=O)=O)CC[C@H]2[C@H](B(O)O)CSC[C@@]2(C(N)=O)C1: 37
- NC[C@]1(C#CS(N)(=O)=O)CC[C@@H]2[C@H](B(O)O)CSC[C@@]2(C(N)=O)C1: 48
- NC[C@]1(C#CS(N)(=O)=O)CC[C@H]2[C@@H](B(O)O)CSC[C@@]2(C(N)=O)C1: 57

C11H14O2 (±1 kJ/mol)

- Cc1ccc(C/C(O)=C/CO)cc1: 0
- Cc1ccc(C/C(O)=C\CO)cc1: 14

C15H19N4OPS2 (±1.4 kJ/mol)

- CP(C)c1cc(/N=N/c2ccn[nH]2)ccc1CS[C@H]1OCCS1: 0
- CP(C)c1cc(/N=N\c2ccn[nH]2)ccc1CS[C@H]1OCCS1: 39

C16H17N3OS2 (±4 kJ/mol)

- CC(=O)Nc1cccc(CSc2cncc(SC3CC3)c2)n1: 0
- NC(=O)[C@]12CC[C@H]1CCS[C@@H]2Sc1cccc2cnncc12: 47

C7H10O3S (±0.9 kJ/mol)

- COC(=O)CC(=O)/C=C/SC: 0
- COC(=O)CC(=O)/C=C\SC: 8